**Reaction enthalpies from bond strengths (computed, gas phase, 298.15 K, bond dissociation enthalpies in kcal/mol, ±0.6 kcal/mol)**

CC(=O)NCC(=O)c1cccc(Cl)c1 + hydrogen chloride (Cl) -> O=C(CCl)NCC(=O)c1cccc(Cl)c1 + hydrogen ([H][H]): ΔH 17.8 kcal/mol
  broken: C-H in CC(=O)NCC(=O)c1cccc(Cl)c1 98.5, Cl-H in hydrogen chloride (Cl) 103.0
  formed: C-Cl in O=C(CCl)NCC(=O)c1cccc(Cl)c1 79.6, H-H in hydrogen ([H][H]) 104.1